# Computed geometry (isolated molecules, Å, at the energy minimum)

28
C13H14O
H -0.4117 2.0965 0.8894
C 0.3461 1.6804 -1.7505
C 0.0971 0.0684 0.3979
C 0.2776 1.0227 -5.4141
H 0.5185 -2.0292 0.2549
O -0.8233 -0.6463 4.3921
H -1.4227 -2.6326 4.4125
C -0.7281 -1.9569 4.9143
C -0.0699 0.7974 -4.1472
C -0.5125 -0.4812 3.0797
C 0.8641 0.8683 -2.9888
H -0.4415 0.9529 -6.2173
C -0.3230 1.0851 1.2634
H 1.1245 -1.3624 -2.2113
H -0.0134 -2.5243 2.5907
C -0.1020 -1.5104 2.2328
H -0.9924 -1.8800 5.9634
C 0.8603 -0.3259 -2.0509
H 0.2869 -2.3467 4.8233
C 0.1984 -1.2262 0.9058
H -0.9480 1.6011 3.2588
C -0.6242 0.8192 2.5873
H -0.6529 2.0991 -1.8790
C 0.4136 0.3727 -0.9887
H 1.2946 1.2841 -5.6763
H -1.0963 0.5321 -3.9105
H 1.0237 2.4637 -1.4096
H 1.8565 1.1782 -3.3222

Structure: C=C[C@@H]1C=C(c2ccc(OC)cc2)C1

21
C10H10S
C 0.5779 -1.7332 0.5661
C -0.1623 0.0034 -0.3680
C -0.4455 -0.6179 0.9835
C -1.6517 2.0338 -0.4396
H -2.6919 3.8894 -1.0535
C 1.7990 -1.8365 1.4135
H 3.1621 -3.0017 2.5255
H 0.1159 -2.7157 0.4503
C 2.2701 -2.9770 1.9166
H -2.1027 1.8606 0.5261
C -0.6999 1.1984 -0.9705
H 2.3195 -0.9042 1.6118
C 0.7173 -0.9512 -0.7282
H -1.4645 -0.9730 1.1376
C -1.2511 3.1017 -2.4524
S -0.1910 1.7585 -2.5196
H 1.3193 -1.1181 -1.6110
H 1.7693 -3.9178 1.7282
C -1.9689 3.1248 -1.2903
H -0.1323 -0.0255 1.8437
H -1.2884 3.8013 -3.2700

Structure: C=C[C@@H]1C=C(c2cccs2)C1

14
C6H8
H -1.1015 -0.1183 1.6639
H 1.9618 -1.9025 -0.8208
C -0.5737 1.1975 -0.8245
C 1.1893 -0.2851 0.2854
C -1.6179 1.2658 0.0112
C 2.1273 -1.1753 -0.0367
C -1.3734 -0.1017 0.6085
C -0.1453 -0.1885 -0.3679
H 1.3826 0.4357 1.0743
H -0.2536 -0.9649 -1.1272
H -0.1571 1.8696 -1.5612
H 3.0802 -1.1997 0.4719
H -2.1457 -0.8484 0.4264
H -2.3728 2.0159 0.1968

Structure: C=C[C@@H]1C=CC1

24
C10H14
C -0.4252 -1.8197 1.2573
C 0.5331 2.3901 -0.5534
H -0.8487 -3.9085 0.9606
H 1.9581 -0.4337 -0.6961
C 0.5766 1.0789 0.1550
H 0.7902 -3.5626 1.5300
H 0.2432 -0.7179 -1.0902
H 1.5593 -1.1328 1.6112
C -0.0158 -3.2131 0.8825
C 0.3169 0.6656 1.4040
H 0.3638 -3.2408 -0.1409
H -1.5231 2.2352 -1.3369
H -0.9921 2.5108 -3.6918
C 0.6468 -0.7836 1.1197
H -0.0031 1.1762 2.3026
C 0.9311 -0.3038 -0.3525
H 0.8022 2.6765 -3.2817
H -2.4239 -2.2864 1.7351
C -1.6616 -1.5225 1.6627
H 1.5125 2.6078 -0.9865
H 0.3085 3.1763 0.1708
C -0.2150 2.5319 -2.9417
C -0.4953 2.3878 -1.6479
H -1.9384 -0.5119 1.9281

Structure: C=CCC1=C[C@@H](C(=C)C)C1